Computed acidities (isolated molecules, 298.15 K, ±2 kJ/mol):

C#Cc1cccc(OCC=C)c1:

{"ion_formed": "[C-]#Cc1cccc(OCC=C)c1", "atom": "C", "deprotonation_enthalpy_kj_per_mol": 1547}

C=CC(O)(CBr)OC:

{"ion_formed": "C=CC([O-])(CBr)OC", "atom": "O", "deprotonation_enthalpy_kj_per_mol": 1474}

CS(=O)(=O)CC(Br)CCl:

{"ion_formed": "[CH2-]S(=O)(=O)CC(Br)CCl", "atom": "C", "deprotonation_enthalpy_kj_per_mol": 1484}